## Computed effects of one substituent (isolated molecules, 298.15 K, machine-learned potential, ±0.6 kcal/mol)

### Bond dissociation enthalpy

| substituent | molecule | product | bond dissociation enthalpy (kcal/mol) |
| --- | --- | --- | --- |
| aminomethyl | COc1ccc(CC(O)(C#N)CN)cc1 | COc1ccc(C[C](C#N)CN)cc1 + [OH] | 89.4 |
| H | COc1ccc(CC(O)C#N)cc1 | COc1ccc(C[CH]C#N)cc1 + [OH] | 86.7 |
| difluoromethyl | COc1ccc(CC(O)(C#N)C(F)F)cc1 | COc1ccc(C[C](C#N)C(F)F)cc1 + [OH] | 87.5 |
| methylthio | COc1ccc(CC(O)(C#N)SC)cc1 | COc1ccc(C[C](C#N)SC)cc1 + [OH] | 79.6 |
| propynyl | CC#CC(O)(C#N)Cc1ccc(OC)cc1 | CC#C[C](C#N)Cc1ccc(OC)cc1 + [OH] | 75.3 |
| amino | COc1ccc(CC(N)(O)C#N)cc1 | COc1ccc(C[C](N)C#N)cc1 + [OH] | 84.0 |

| substituent | molecule | product | bond dissociation enthalpy (kcal/mol) |
| --- | --- | --- | --- |
| methoxycarbonyl | COC(=O)CCCCN[N+](=O)[O-] | [CH2]CC(=O)OC + [CH2]CN[N+](=O)[O-] | 91.3 |
| cyano | N#CCCCCN[N+](=O)[O-] | [CH2]CC#N + [CH2]CN[N+](=O)[O-] | 91.9 |
| bromo | O=[N+]([O-])NCCCCBr | [CH2]CN[N+](=O)[O-] + [CH2]CBr | 88.1 |
| vinyl | C=CCCCCN[N+](=O)[O-] | [CH2]CC=C + [CH2]CN[N+](=O)[O-] | 90.4 |
| acetoxy | CC(=O)OCCCCN[N+](=O)[O-] | [CH2]COC(C)=O + [CH2]CN[N+](=O)[O-] | 92.5 |
| amino | NCCCCN[N+](=O)[O-] | [CH2]CN + [CH2]CN[N+](=O)[O-] | 94.3 |
| aminomethyl | NCCCCCN[N+](=O)[O-] | [CH2]CCN + [CH2]CN[N+](=O)[O-] | 91.4 |
| H | CCCCN[N+](=O)[O-] | [CH2]C + [CH2]CN[N+](=O)[O-] | 89.8 |

### Hydrolysis of the C(=O)-O bond with O

| substituent | molecule | product | reaction enthalpy (kcal/mol) |
| --- | --- | --- | --- |
| aminomethyl | NCCOC(=O)c1cccc(C2CC2)c1 | NCCO + O=C(O)c1cccc(C2CC2)c1 | 2.8 |
| nitro | O=C(OC[N+](=O)[O-])c1cccc(C2CC2)c1 | O=C(O)c1cccc(C2CC2)c1 + O=[N+]([O-])CO | 0.1 |
| methylsulfonyl | CS(=O)(=O)COC(=O)c1cccc(C2CC2)c1 | CS(=O)(=O)CO + O=C(O)c1cccc(C2CC2)c1 | -0.1 |
| formyl | O=CCOC(=O)c1cccc(C2CC2)c1 | O=C(O)c1cccc(C2CC2)c1 + O=CCO | 0.6 |
| cyano | N#CCOC(=O)c1cccc(C2CC2)c1 | N#CCO + O=C(O)c1cccc(C2CC2)c1 | 2.6 |
| fluoro | O=C(OCF)c1cccc(C2CC2)c1 | O=C(O)c1cccc(C2CC2)c1 + OCF | -1.3 |
| chloro | O=C(OCCl)c1cccc(C2CC2)c1 | O=C(O)c1cccc(C2CC2)c1 + OCCl | -0.4 |
| hydroxy | O=C(OCO)c1cccc(C2CC2)c1 | O=C(O)c1cccc(C2CC2)c1 + OCO | 3.4 |